## Calculated electron affinities of radicals (isolated molecules, 298.15 K, ±1.9 kJ/mol)

radical: anion, electron affinity (kJ/mol)
[O]CC=NCCl: [O-]CC=NCCl, 248.6
[CH2]S(=O)(=O)C(F)CCF: [CH2-]S(=O)(=O)C(F)CCF, 259.2
CS(=O)(=O)[C](F)CCF: CS(=O)(=O)[C-](F)CCF, 214.3
C=N[CH]C(=O)OC: C=N[CH-]C(=O)OC, 175.2
CN(C)C(C)([NH])C#N: CN(C)C(C)([NH-])C#N, 183.7